## Enthalpies of isomers, computed (gas phase, 298.15 K)

### C12H12F2 (±1 kJ/mol)

isomer: enthalpy above the lowest of these (kJ/mol)
C=C(C)c1cccc(/C=C\C(F)F)c1: 7.1
C=C(C)c1cccc(/C=C/C(F)F)c1: 0.0

### C4H7BF2O4 (±2 kJ/mol)

O=C(CB(O)O)[C@H](O)C(F)F: 47.0
O=C(CB(O)O)OCC(F)F: 0.0

### C8H11N2O4P (±1 kJ/mol)

COC(=O)[C@H](N)[P@@](C)c1cc(C=O)on1: 2.3
COC(=O)[C@H](N)[P@](C)c1cc(C=O)on1: 0.0

### C8H14N6O3S (±1.2 kJ/mol)

N[C@H]1C[C@H](S(=O)(=O)Nc2nccnn2)NC[C@H]1O: 6.1
N[C@H]1C[C@H](S(=O)(=O)Nc2nccnn2)NC[C@@H]1O: 5.7
N[C@H]1C[C@@H](S(=O)(=O)Nc2nccnn2)NC[C@@H]1O: 1.5
N[C@H]1C[C@@H](S(=O)(=O)Nc2nccnn2)NC[C@H]1O: 0.0

### C9H19N3O (±1 kJ/mol)

C[C@H](/C=N/O)[C@H]1CCCC[C@H]1NN: 5.7
C[C@H](/C=N/O)[C@@H]1CCCC[C@H]1NN: 5.1
C[C@H](/C=N/O)[C@H]1CCCC[C@@H]1NN: 0.8
C[C@H](/C=N/O)[C@@H]1CCCC[C@@H]1NN: 0.0

### C9H14O2S (±0.9 kJ/mol)

CC(=O)[C@H]1CCCS[C@@H]1C(C)=O: 0.8
CC(=O)[C@@H]1CCCS[C@@H]1C(C)=O: 0.0

### C8H13NS (±1.9 kJ/mol)

CC#C/C=C/N(C)CSC: 249.3
CS/C=C/C=C/C=C/CN: 169.6
C1C[C@H]2[C@@H]3SCC[C@]23CN1: 107.4
CS[C@@H]1C=C[C@@H](CN)C=C1: 107.4
CC(C)(C)c1ccsc1N: 28.2
N#CC[C@@H]1CC[C@@H](S)CC1: 0.0

### C15H20N2S (±1.2 kJ/mol)

NCc1ccc2c(c1)CC[C@H]2/N=C\[C@H]1CCSC1: 19.3
NCc1ccc2c(c1)CC[C@H]2/N=C\[C@@H]1CCSC1: 17.7
NCc1ccc2c(c1)CC[C@H]2/N=C/[C@@H]1CCSC1: 1.6
NCc1ccc2c(c1)CC[C@H]2/N=C/[C@H]1CCSC1: 0.0